Bond lengths and angles of C[Si](C)(C)[C@@H]1CC[C@@H]2Sc3snnc3[C@@H]21, calculated (gas phase, atoms numbered as in the SMILES, hydrogens last)

| bond | length (Å) |
| --- | --- |
| C1-Si2 | 1.870 |
| Si2-C3 | 1.864 |
| Si2-C4 | 1.873 |
| Si2-C5 | 1.893 |
| C5-C6 | 1.540 |
| C6-C7 | 1.524 |
| C7-C8 | 1.524 |
| C8-S9 | 1.855 |
| S9-C10 | 1.729 |
| C10:S11 | 1.684 |
| S11:N12 | 1.709 |
| N12:N13 | 1.288 |
| N13:C14 | 1.353 |
| C14-C15 | 1.496 |
| C15-C5 | 1.559 |
| C15-C8 | 1.565 |
| C14:C10 | 1.374 |

| angle | value (degrees) |
| --- | --- |
| C1-Si2-C3 | 111.4 |
| C1-Si2-C4 | 108.2 |
| C1-Si2-C5 | 111.9 |
| C3-Si2-C4 | 109.0 |
| C3-Si2-C5 | 110.7 |
| C4-Si2-C5 | 105.4 |
| Si2-C5-C6 | 113.1 |
| Si2-C5-C15 | 121.1 |
| C6-C5-C15 | 104.4 |
| C5-C6-C7 | 103.6 |
| C6-C7-C8 | 103.2 |
| C7-C8-S9 | 110.0 |
| C7-C8-C15 | 105.8 |
| S9-C8-C15 | 108.9 |